Distorted molecules: computed positions (Å), relaxed positions (Å), forces (eV/Å, ±0.009) and work on the way back, half of force times distance (eV); atoms in the order of the SMILES, hydrogens last

C#CCCC(O)(O)[Si](C)(C)C

C1: at (-3.789, -2.044, -0.490); relaxed (-3.746, -2.071, -0.334); force (-24.373, -16.480, 20.832); work (1.323)
C2: at (-3.093, -1.608, -1.092); relaxed (-2.970, -1.469, -1.034); force (25.286, 16.621, -19.726); work (2.138)
C3: at (-1.975, -0.788, -1.787); relaxed (-2.019, -0.733, -1.867); force (-2.452, -0.130, -4.187); work (0.218)
C4: at (-1.052, 0.214, -1.063); relaxed (-1.091, 0.201, -1.078); force (-6.590, 1.639, 0.807); work (0.112)
C5: at (-0.066, -0.269, -0.190); relaxed (-0.110, -0.511, -0.151); force (-1.545, -9.327, 2.026); work (1.202)
O6: at (0.416, -1.579, -0.981); relaxed (0.525, -1.504, -0.963); force (2.344, 0.898, 2.599); work (0.185)
O7: at (-0.729, -1.159, 1.040); relaxed (-0.749, -1.122, 0.952); force (4.812, 4.542, 0.970); work (-0.007)
Si8: at (1.142, 0.618, 0.706); relaxed (1.196, 0.662, 0.612); force (2.934, 3.774, 1.056); work (0.113)
C9: at (2.447, -0.417, 1.630); relaxed (2.386, -0.415, 1.568); force (-2.361, -1.420, -3.024); work (0.164)
C10: at (0.286, 1.859, 1.847); relaxed (0.346, 1.874, 1.746); force (6.295, 7.776, -9.580); work (0.731)
C11: at (1.874, 1.677, -0.762); relaxed (2.084, 1.547, -0.771); force (5.142, -5.348, 2.804); work (0.875)
H12: at (-4.495, -2.666, 0.150); relaxed (-4.437, -2.600, 0.276); force (1.409, 1.579, -1.400); work (0.005)
H13: at (-1.364, -1.471, -2.498); relaxed (-1.415, -1.442, -2.429); force (-1.165, 1.119, 1.351); work (0.093)
H14: at (-2.667, 0.023, -2.659); relaxed (-2.585, -0.139, -2.587); force (2.048, -2.493, 2.576); work (0.379)
H15: at (-0.564, 0.728, -1.815); relaxed (-0.516, 0.779, -1.804); force (0.699, 1.451, -1.580); work (0.045)
H16: at (-1.952, 0.926, -0.528); relaxed (-1.678, 0.900, -0.484); force (3.137, -1.349, -1.020); work (0.425)
H17: at (1.040, -2.113, -0.319); relaxed (1.074, -2.032, -0.377); force (-2.113, 1.953, -1.937); work (0.099)
H18: at (-1.420, -1.544, 0.643); relaxed (-1.532, -1.592, 0.640); force (-4.055, -2.309, -2.326); work (0.286)
H19: at (1.913, -1.006, 2.350); relaxed (1.853, -1.020, 2.301); force (-0.116, -0.366, 0.474); work (-0.006)
H20: at (2.882, -1.101, 0.847); relaxed (2.945, -1.082, 0.910); force (0.202, 0.758, 1.106); work (0.048)
H21: at (3.061, 0.275, 2.081); relaxed (3.115, 0.198, 2.100); force (1.842, 1.133, 0.856); work (0.014)
H22: at (-0.300, 2.577, 1.100); relaxed (-0.368, 2.493, 1.201); force (0.462, -1.774, 1.930); work (0.156)
H23: at (-0.114, 1.433, 2.523); relaxed (-0.196, 1.343, 2.528); force (-6.313, -5.106, 8.592); work (0.510)
H24: at (1.011, 2.634, 2.336); relaxed (1.068, 2.540, 2.220); force (-0.777, -1.550, -0.985); work (0.108)
H25: at (2.379, 0.675, -1.276); relaxed (2.436, 0.835, -1.519); force (-1.957, 2.561, -0.219); work (0.176)
H26: at (1.193, 2.327, -1.176); relaxed (1.437, 2.270, -1.268); force (-0.923, 1.208, -1.557); work (-0.075)
H27: at (2.915, 2.028, -0.413); relaxed (2.949, 2.089, -0.387); force (-1.874, 0.640, -0.436); work (-0.018)

Sum of the work: 9.299 eV. Energy above the relaxed shape: 9.048 eV

CC[C@H](NC#N)C(=O)O

C1: at (0.980, -1.875, -0.509); relaxed (0.980, -1.875, -0.509); force (-0.010, -0.004, -0.027); work (0.000)
C2: at (0.992, -0.355, -0.554); relaxed (0.992, -0.355, -0.554); force (0.099, 0.044, -0.016); work (0.000)
C3: at (-0.149, 0.247, 0.268); relaxed (-0.149, 0.247, 0.268); force (2.131, -0.670, 2.649); work (0.000)
N4: at (-1.359, -0.290, -0.118); relaxed (-1.444, -0.085, -0.326); force (-0.480, 4.695, -9.172); work (1.456)
C5: at (-2.435, -0.392, 0.528); relaxed (-2.435, -0.392, 0.528); force (-2.698, -1.173, 3.876); work (0.000)
N6: at (-3.266, -0.721, 1.269); relaxed (-3.266, -0.721, 1.269); force (-0.798, 0.211, 0.059); work (0.000)
C7: at (0.007, 1.753, 0.331); relaxed (0.007, 1.753, 0.331); force (-0.420, 0.013, -0.124); work (0.000)
O8: at (-0.634, 2.528, -0.331); relaxed (-0.634, 2.528, -0.331); force (-0.119, -0.119, -0.062); work (0.000)
O9: at (0.981, 2.120, 1.174); relaxed (0.981, 2.120, 1.174); force (-0.066, -0.114, -0.076); work (0.000)
H10: at (1.133, -2.232, 0.509); relaxed (1.133, -2.232, 0.509); force (-0.005, 0.001, 0.012); work (0.000)
H11: at (1.772, -2.284, -1.132); relaxed (1.772, -2.284, -1.132); force (0.016, 0.013, -0.001); work (0.000)
H12: at (0.028, -2.265, -0.866); relaxed (0.028, -2.265, -0.866); force (0.052, 0.002, 0.009); work (0.000)
H13: at (0.894, -0.001, -1.582); relaxed (0.894, -0.001, -1.582); force (-0.023, 0.001, -0.042); work (0.000)
H14: at (1.934, 0.031, -0.166); relaxed (1.934, 0.031, -0.166); force (-0.022, 0.018, -0.025); work (0.000)
H15: at (-0.120, -0.154, 1.280); relaxed (-0.120, -0.154, 1.280); force (1.073, 0.340, 0.536); work (0.000)
H16: at (-1.725, 0.600, -1.018); relaxed (-1.725, 0.600, -1.018); force (1.269, -3.268, 2.423); work (0.000)
H17: at (1.048, 3.082, 1.126); relaxed (1.048, 3.082, 1.126); force (0.000, 0.010, -0.017); work (0.000)

Sum of the work: 1.456 eV. Energy above the relaxed shape: 1.893 eV